## Effects of one substituent (calculated, gas phase, 298.15 K, from a machine-learned potential, ±0.5 kcal/mol)

### Bond dissociation enthalpy

{"substituent": "tert-butyl", "molecule": "CC(C)(C)c1ccc2cccc(N)c2c1", "product": "CC(C)(C)c1[c]c2c(N)cccc2cc1 + [H]", "bond_dissociation_enthalpy_kcal_per_mol": 109.9}
{"substituent": "methyl", "molecule": "Cc1ccc2cccc(N)c2c1", "product": "Cc1[c]c2c(N)cccc2cc1 + [H]", "bond_dissociation_enthalpy_kcal_per_mol": 111.3}
{"substituent": "acetoxy", "molecule": "CC(=O)Oc1ccc2cccc(N)c2c1", "product": "CC(=O)Oc1[c]c2c(N)cccc2cc1 + [H]", "bond_dissociation_enthalpy_kcal_per_mol": 111.3}
{"substituent": "acetamido", "molecule": "CC(=O)Nc1ccc2cccc(N)c2c1", "product": "CC(=O)Nc1[c]c2c(N)cccc2cc1 + [H]", "bond_dissociation_enthalpy_kcal_per_mol": 111.3}
{"substituent": "benzyl", "molecule": "Nc1cccc2ccc(Cc3ccccc3)cc12", "product": "Nc1cccc2ccc(Cc3ccccc3)[c]c12 + [H]", "bond_dissociation_enthalpy_kcal_per_mol": 111.5}
{"substituent": "methoxy", "molecule": "COc1ccc2cccc(N)c2c1", "product": "COc1[c]c2c(N)cccc2cc1 + [H]", "bond_dissociation_enthalpy_kcal_per_mol": 111.9}
{"substituent": "methoxycarbonyl", "molecule": "COC(=O)c1ccc2cccc(N)c2c1", "product": "COC(=O)c1[c]c2c(N)cccc2cc1 + [H]", "bond_dissociation_enthalpy_kcal_per_mol": 112.1}
{"substituent": "amino", "molecule": "Nc1ccc2cccc(N)c2c1", "product": "Nc1[c]c2c(N)cccc2cc1 + [H]", "bond_dissociation_enthalpy_kcal_per_mol": 112.4}
{"substituent": "bromo", "molecule": "Nc1cccc2ccc(Br)cc12", "product": "Nc1cccc2ccc(Br)[c]c12 + [H]", "bond_dissociation_enthalpy_kcal_per_mol": 112.5}
{"substituent": "trifluoromethyl", "molecule": "Nc1cccc2ccc(C(F)(F)F)cc12", "product": "Nc1cccc2ccc(C(F)(F)F)[c]c12 + [H]", "bond_dissociation_enthalpy_kcal_per_mol": 112.7}
{"substituent": "chloro", "molecule": "Nc1cccc2ccc(Cl)cc12", "product": "Nc1cccc2ccc(Cl)[c]c12 + [H]", "bond_dissociation_enthalpy_kcal_per_mol": 113.1}
{"substituent": "fluoro", "molecule": "Nc1cccc2ccc(F)cc12", "product": "Nc1cccc2ccc(F)[c]c12 + [H]", "bond_dissociation_enthalpy_kcal_per_mol": 114.3}

{"substituent": "4-aminophenyl", "molecule": "Nc1ccc(C[SiH2]F)cc1", "product": "Nc1ccc([CH][SiH2]F)cc1 + [H]", "bond_dissociation_enthalpy_kcal_per_mol": 86.5}
{"substituent": "4-fluorophenyl", "molecule": "F[SiH2]Cc1ccc(F)cc1", "product": "F[SiH2][CH]c1ccc(F)cc1 + [H]", "bond_dissociation_enthalpy_kcal_per_mol": 88.5}
{"substituent": "4-cyanophenyl", "molecule": "N#Cc1ccc(C[SiH2]F)cc1", "product": "N#Cc1ccc([CH][SiH2]F)cc1 + [H]", "bond_dissociation_enthalpy_kcal_per_mol": 88.8}
{"substituent": "phenoxy", "molecule": "F[SiH2]COc1ccccc1", "product": "F[SiH2][CH]Oc1ccccc1 + [H]", "bond_dissociation_enthalpy_kcal_per_mol": 90.4}
{"substituent": "acetyl", "molecule": "CC(=O)C[SiH2]F", "product": "CC(=O)[CH][SiH2]F + [H]", "bond_dissociation_enthalpy_kcal_per_mol": 94.5}
{"substituent": "isopropyl", "molecule": "CC(C)C[SiH2]F", "product": "CC(C)[CH][SiH2]F + [H]", "bond_dissociation_enthalpy_kcal_per_mol": 97.2}
{"substituent": "benzyl", "molecule": "F[SiH2]CCc1ccccc1", "product": "F[SiH2][CH]Cc1ccccc1 + [H]", "bond_dissociation_enthalpy_kcal_per_mol": 98.1}
{"substituent": "trimethylsilyl", "molecule": "C[Si](C)(C)C[SiH2]F", "product": "C[Si](C)(C)[CH][SiH2]F + [H]", "bond_dissociation_enthalpy_kcal_per_mol": 100.1}
{"substituent": "H", "molecule": "C[SiH2]F", "product": "[CH2][SiH2]F + [H]", "bond_dissociation_enthalpy_kcal_per_mol": 102.0}

### Hydrogenation of the C#C bond to C=C with [H][H]

{"substituent": "methoxy", "molecule": "COCC#CC1CO1", "product": "COCC=CC1CO1", "reaction_enthalpy_kcal_per_mol": -43.5}
{"substituent": "amino", "molecule": "NCC#CC1CO1", "product": "NCC=CC1CO1", "reaction_enthalpy_kcal_per_mol": -42.2}
{"substituent": "2-hydroxyethyl", "molecule": "OCCCC#CC1CO1", "product": "OCCCC=CC1CO1", "reaction_enthalpy_kcal_per_mol": -42.0}
{"substituent": "chloromethyl", "molecule": "ClCCC#CC1CO1", "product": "ClCCC=CC1CO1", "reaction_enthalpy_kcal_per_mol": -41.9}
{"substituent": "fluoromethyl", "molecule": "FCCC#CC1CO1", "product": "FCCC=CC1CO1", "reaction_enthalpy_kcal_per_mol": -41.6}
{"substituent": "carbamoyl", "molecule": "NC(=O)CC#CC1CO1", "product": "NC(=O)CC=CC1CO1", "reaction_enthalpy_kcal_per_mol": -41.3}
{"substituent": "H", "molecule": "propynyloxirane, CC#CC1CO1", "product": "CC=CC1CO1", "reaction_enthalpy_kcal_per_mol": -41.0}